Deprotonation enthalpies (computed, gas phase, 298.15 K, ±3 kJ/mol)

c1cc(CNc2cncc3nocc23)cs1

ion formed: atom, deprotonation enthalpy (kJ/mol)
- c1cc(C[N-]c2cncc3nocc23)cs1: N, 1431.1

c1cc(CNc2ncc3c4c(cnc3n2)NCC4)ns1

- c1cc(CNc2ncc3c4c(cnc3n2)[N-]CC4)ns1: N, 1467.0
- c1cc(C[N-]c2ncc3c4c(cnc3n2)NCC4)ns1: N, 1471.9

c1cc(CNc2nnsn2)c2ncsc2c1

- c1cc(C[N-]c2nnsn2)c2ncsc2c1: N, 1452.9

c1cc(Cc2nc[nH]n2)c2c[nH]nc2c1

- c1cc(Cc2nc[n-]n2)c2c[nH]nc2c1: N, 1409.5
- c1cc(Cc2nc[nH]n2)c2c[n-]nc2c1: N, 1443.5